## Computed vibrations (gas phase, harmonic)

### O=C(O)[C@H]1C[C@@]2(F)c3ncncc3C[C@H](O)[C@H]2[C@@H](Cl)[C@@H]1Cl, C13H13Cl2FN2O3

Harmonic vibrations (cm^-1): 36, 46, 55, 62, 80, 123, 136, 159, 186, 197, 219, 226, 255, 277, 303, 319, 325, 339, 365, 374, 405, 417, 420, 445, 482, 506, 561, 589, 623, 633, 647, 673, 681, 757, 782, 804, 814, 823, 864, 872, 925, 940, 954, 985, 1010, 1017, 1040, 1055, 1074, 1104, 1116, 1132, 1143, 1161, 1172, 1185, 1199, 1203, 1221, 1238, 1256, 1267, 1275, 1282, 1305, 1310, 1321, 1332, 1339, 1368, 1372, 1388, 1391, 1419, 1436, 1440, 1441, 1481, 1488, 1493, 1612, 1628, 1815, 2994, 3041, 3051, 3059, 3093, 3097, 3103, 3113, 3118, 3161, 3196, 3758, 3800
Zero-point energy: 6.992 eV
Entropy at 298.15 K (vibrations below 60 cm^-1 counted as 60): 576.3 J/(mol K)
Rotational constants (GHz): 0.397, 0.207, 0.161

### O=C(c1csc(NC(=O)[C@]2(Cl)CCCCNC2)c1)[C@H]1CCSC1, C16H21ClN2O2S2

Harmonic vibrations (cm^-1): 12, 18, 33, 43, 53, 73, 76, 100, 114, 129, 136, 154, 171, 195, 198, 229, 241, 257, 270, 308, 318, 345, 367, 382, 392, 411, 424, 449, 495, 518, 526, 548, 566, 588, 590, 614, 676, 700, 707, 708, 736, 741, 764, 780, 805, 822, 831, 841, 850, 883, 884, 899, 902, 905, 932, 957, 980, 1001, 1013, 1028, 1048, 1056, 1078, 1081, 1100, 1105, 1113, 1168, 1176, 1205, 1211, 1214, 1224, 1233, 1240, 1253, 1258, 1279, 1300, 1307, 1317, 1320, 1328, 1343, 1368, 1376, 1387, 1398, 1408, 1414, 1437, 1482, 1485, 1488, 1490, 1495, 1498, 1501, 1510, 1511, 1520, 1552, 1608, 1714, 1728, 3024, 3034, 3036, 3037, 3041, 3046, 3060, 3064, 3068, 3068, 3084, 3088, 3092, 3105, 3114, 3127, 3131, 3225, 3242, 3575, 3603
Zero-point energy: 9.725 eV
Entropy at 298.15 K (vibrations below 60 cm^-1 counted as 60): 663.1 J/(mol K)
Rotational constants (GHz): 0.737, 0.064, 0.062

### CCc1cccnc1C(N)=O, C8H10N2O

Harmonic vibrations (cm^-1): 40, 108, 114, 170, 216, 253, 307, 333, 364, 397, 450, 495, 538, 596, 624, 645, 706, 725, 794, 821, 834, 844, 964, 990, 1003, 1067, 1084, 1095, 1101, 1144, 1171, 1224, 1257, 1299, 1314, 1364, 1390, 1407, 1475, 1488, 1491, 1504, 1515, 1589, 1619, 1633, 1755, 3039, 3045, 3110, 3137, 3144, 3175, 3180, 3210, 3595, 3744
Zero-point energy: 4.692 eV
Entropy at 298.15 K (vibrations below 60 cm^-1 counted as 60): 411.4 J/(mol K)
Rotational constants (GHz): 1.392, 1.196, 0.678